Bond dissociation enthalpies of NC(=O)C1CC2CCCC1C2, calculated (gas phase, 298.15 K, ±0.5 kcal/mol):

bond: radicals formed | bond dissociation enthalpy (kcal/mol)
C-N: amino radical ([NH2]) + O=[C]C1CC2CCCC1C2 | 98.3
C-C: N[C]=O + [CH]1CC2CCCC1C2 | 85.9
N-H: [NH]C(=O)C1CC2CCCC1C2 + hydrogen atom ([H]) | 111.6
C-H: NC(=O)[C]1CC2CCCC1C2 + hydrogen atom ([H]) | 90.4
C-H: NC(=O)C1[CH]C2CCCC1C2 + hydrogen atom ([H]) | 98.6
C-H: NC(=O)C1C[C]2CCCC1C2 + hydrogen atom ([H]) | 102.9
C-H: NC(=O)C1CC2[CH]CCC1C2 + hydrogen atom ([H]) | 99.1
C-H: NC(=O)C1CC2C[CH]CC1C2 + hydrogen atom ([H]) | 97.8
C-H: NC(=O)C1CC2CC[CH]C1C2 + hydrogen atom ([H]) | 98.9
C-H: NC(=O)C1CC2CCC[C]1C2 + hydrogen atom ([H]) | 102.5
C-H: NC(=O)C1CC2[CH]C1CCC2 + hydrogen atom ([H]) | 102.3